# Bond strengths (calculated, isolated molecules, 298.15 K, from a machine-learned potential, ±2 kJ/mol)

## NC(=O)c1cnc(S)cn1

{"bond": "C-S", "radicals_formed": "NC(=O)c1cn[c]cn1 + [SH] (sulfanyl radical)", "bond_dissociation_enthalpy_kj_per_mol": 357}
{"bond": "S-H", "radicals_formed": "NC(=O)c1cnc([S])cn1 + [H] (hydrogen atom)", "bond_dissociation_enthalpy_kj_per_mol": 362}
{"bond": "C-C", "radicals_formed": "N[C]=O + Sc1cn[c]cn1", "bond_dissociation_enthalpy_kj_per_mol": 420}
{"bond": "C-N", "radicals_formed": "[NH2] (amino radical) + O=[C]c1cnc(S)cn1", "bond_dissociation_enthalpy_kj_per_mol": 437}
{"bond": "C-H", "radicals_formed": "NC(=O)c1cnc(S)[c]n1 + [H] (hydrogen atom)", "bond_dissociation_enthalpy_kj_per_mol": 452}
{"bond": "C-H", "radicals_formed": "NC(=O)c1[c]nc(S)cn1 + [H] (hydrogen atom)", "bond_dissociation_enthalpy_kj_per_mol": 462}
{"bond": "N-H", "radicals_formed": "[NH]C(=O)c1cnc(S)cn1 + [H] (hydrogen atom)", "bond_dissociation_enthalpy_kj_per_mol": 489}

## COC(=O)c1cc(C2CC2)on1

{"bond": "C-O", "radicals_formed": "[CH3] (methyl radical) + [O]C(=O)c1cc(C2CC2)on1", "bond_dissociation_enthalpy_kj_per_mol": 371}
{"bond": "C-H", "radicals_formed": "COC(=O)c1cc([C]2CC2)on1 + [H] (hydrogen atom)", "bond_dissociation_enthalpy_kj_per_mol": 412}
{"bond": "C-H", "radicals_formed": "[CH2]OC(=O)c1cc(C2CC2)on1 + [H] (hydrogen atom)", "bond_dissociation_enthalpy_kj_per_mol": 413}
{"bond": "C-O", "radicals_formed": "C[O] (methoxy radical) + O=[C]c1cc(C2CC2)on1", "bond_dissociation_enthalpy_kj_per_mol": 418}
{"bond": "C-C", "radicals_formed": "CO[C]=O + [c]1cc(C2CC2)on1", "bond_dissociation_enthalpy_kj_per_mol": 448}
{"bond": "C-H", "radicals_formed": "COC(=O)c1cc(C2[CH]C2)on1 + [H] (hydrogen atom)", "bond_dissociation_enthalpy_kj_per_mol": 456}
{"bond": "C-C", "radicals_formed": "COC(=O)c1c[c]on1 + [CH]1CC1", "bond_dissociation_enthalpy_kj_per_mol": 510}
{"bond": "C-H", "radicals_formed": "COC(=O)c1[c]c(C2CC2)on1 + [H] (hydrogen atom)", "bond_dissociation_enthalpy_kj_per_mol": 512}

## COc1ccc(C2CC2)cc1 ((4-methoxyphenyl)cyclopropane)

{"bond": "C-O", "radicals_formed": "[CH3] (methyl radical) + [O]c1ccc(C2CC2)cc1", "bond_dissociation_enthalpy_kj_per_mol": 261}
{"bond": "C-H", "radicals_formed": "COc1ccc([C]2CC2)cc1 + [H] (hydrogen atom)", "bond_dissociation_enthalpy_kj_per_mol": 407}
{"bond": "C-H", "radicals_formed": "[CH2]Oc1ccc(C2CC2)cc1 + [H] (hydrogen atom)", "bond_dissociation_enthalpy_kj_per_mol": 407}
{"bond": "C-O", "radicals_formed": "C[O] (methoxy radical) + [c]1ccc(C2CC2)cc1", "bond_dissociation_enthalpy_kj_per_mol": 425}
{"bond": "C-H", "radicals_formed": "COc1ccc(C2[CH]C2)cc1 + [H] (hydrogen atom)", "bond_dissociation_enthalpy_kj_per_mol": 452}
{"bond": "C-H", "radicals_formed": "COc1c[c]c(C2CC2)cc1 + [H] (hydrogen atom)", "bond_dissociation_enthalpy_kj_per_mol": 468}
{"bond": "C-H", "radicals_formed": "COc1[c]cc(C2CC2)cc1 + [H] (hydrogen atom)", "bond_dissociation_enthalpy_kj_per_mol": 470}
{"bond": "C-C", "radicals_formed": "COc1cc[c]cc1 + [CH]1CC1", "bond_dissociation_enthalpy_kj_per_mol": 473}

## Cc1cccc(-c2ccc(N)cc2)c1

{"bond": "C-H", "radicals_formed": "[CH2]c1cccc(-c2ccc(N)cc2)c1 + [H] (hydrogen atom)", "bond_dissociation_enthalpy_kj_per_mol": 375}
{"bond": "N-H", "radicals_formed": "Cc1cccc(-c2ccc([NH])cc2)c1 + [H] (hydrogen atom)", "bond_dissociation_enthalpy_kj_per_mol": 375}
{"bond": "C-C", "radicals_formed": "[CH3] (methyl radical) + Nc1ccc(-c2c[c]ccc2)cc1", "bond_dissociation_enthalpy_kj_per_mol": 431}
{"bond": "C-N", "radicals_formed": "Cc1cccc(-c2cc[c]cc2)c1 + [NH2] (amino radical)", "bond_dissociation_enthalpy_kj_per_mol": 436}
{"bond": "C-H", "radicals_formed": "Cc1[c]c(-c2ccc(N)cc2)ccc1 + [H] (hydrogen atom)", "bond_dissociation_enthalpy_kj_per_mol": 470}
{"bond": "C-H", "radicals_formed": "Cc1cccc(-c2[c]cc(N)cc2)c1 + [H] (hydrogen atom)", "bond_dissociation_enthalpy_kj_per_mol": 470}
{"bond": "C-H", "radicals_formed": "Cc1c[c]cc(-c2ccc(N)cc2)c1 + [H] (hydrogen atom)", "bond_dissociation_enthalpy_kj_per_mol": 470}
{"bond": "C-H", "radicals_formed": "Cc1cc[c]c(-c2ccc(N)cc2)c1 + [H] (hydrogen atom)", "bond_dissociation_enthalpy_kj_per_mol": 471}
{"bond": "C-H", "radicals_formed": "Cc1[c]ccc(-c2ccc(N)cc2)c1 + [H] (hydrogen atom)", "bond_dissociation_enthalpy_kj_per_mol": 472}
{"bond": "C-H", "radicals_formed": "Cc1cccc(-c2c[c]c(N)cc2)c1 + [H] (hydrogen atom)", "bond_dissociation_enthalpy_kj_per_mol": 473}
{"bond": "C-C", "radicals_formed": "Cc1c[c]ccc1 + Nc1cc[c]cc1", "bond_dissociation_enthalpy_kj_per_mol": 497}

## NCc1cc2cccc(F)c2[nH]1

{"bond": "C-N", "radicals_formed": "[NH2] (amino radical) + [CH2]c1cc2cccc(F)c2[nH]1", "bond_dissociation_enthalpy_kj_per_mol": 302}
{"bond": "C-H", "radicals_formed": "N[CH]c1cc2cccc(F)c2[nH]1 + [H] (hydrogen atom)", "bond_dissociation_enthalpy_kj_per_mol": 341}
{"bond": "N-H", "radicals_formed": "NCC1=Cc2cccc(F)c2[N]1 + [H] (hydrogen atom)", "bond_dissociation_enthalpy_kj_per_mol": 392}
{"bond": "N-H", "radicals_formed": "[NH]Cc1cc2cccc(F)c2[nH]1 + [H] (hydrogen atom)", "bond_dissociation_enthalpy_kj_per_mol": 421}
{"bond": "C-C", "radicals_formed": "[CH2]N + Fc1cccc2c[c][nH]c12", "bond_dissociation_enthalpy_kj_per_mol": 440}
{"bond": "C-H", "radicals_formed": "NCc1cc2c[c]cc(F)c2[nH]1 + [H] (hydrogen atom)", "bond_dissociation_enthalpy_kj_per_mol": 474}
{"bond": "C-H", "radicals_formed": "NCc1cc2[c]ccc(F)c2[nH]1 + [H] (hydrogen atom)", "bond_dissociation_enthalpy_kj_per_mol": 476}
{"bond": "C-H", "radicals_formed": "NCc1cc2cc[c]c(F)c2[nH]1 + [H] (hydrogen atom)", "bond_dissociation_enthalpy_kj_per_mol": 483}
{"bond": "C-H", "radicals_formed": "NCc1[c]c2cccc(F)c2[nH]1 + [H] (hydrogen atom)", "bond_dissociation_enthalpy_kj_per_mol": 502}
{"bond": "C-F", "radicals_formed": "NCc1cc2ccc[c]c2[nH]1 + [F] (fluorine atom)", "bond_dissociation_enthalpy_kj_per_mol": 528}

## O=CC1CC(Cl)CCC1=O

{"bond": "C-C", "radicals_formed": "[CH]=O (formyl radical) + O=C1[CH]CC(Cl)CC1", "bond_dissociation_enthalpy_kj_per_mol": 311}
{"bond": "C-Cl", "radicals_formed": "O=CC1C[CH]CCC1=O + [Cl] (chlorine atom)", "bond_dissociation_enthalpy_kj_per_mol": 359}
{"bond": "C-H", "radicals_formed": "O=C[C]1CC(Cl)CCC1=O + [H] (hydrogen atom)", "bond_dissociation_enthalpy_kj_per_mol": 360}
{"bond": "C-H", "radicals_formed": "O=[C]C1CC(Cl)CCC1=O + [H] (hydrogen atom)", "bond_dissociation_enthalpy_kj_per_mol": 380}
{"bond": "C-H", "radicals_formed": "O=CC1CC(Cl)C[CH]C1=O + [H] (hydrogen atom)", "bond_dissociation_enthalpy_kj_per_mol": 383}
{"bond": "C-H", "radicals_formed": "O=CC1C[C](Cl)CCC1=O + [H] (hydrogen atom)", "bond_dissociation_enthalpy_kj_per_mol": 410}
{"bond": "C-H", "radicals_formed": "O=CC1CC(Cl)[CH]CC1=O + [H] (hydrogen atom)", "bond_dissociation_enthalpy_kj_per_mol": 411}
{"bond": "C-H", "radicals_formed": "O=CC1[CH]C(Cl)CCC1=O + [H] (hydrogen atom)", "bond_dissociation_enthalpy_kj_per_mol": 412}

## O=S(=O)(c1nscc1C#CN(O)c1ncsn1)C1CNCO1

{"bond": "N-O", "radicals_formed": "O=S(=O)(c1nscc1C#C[N]c1ncsn1)C1CNCO1 + [OH] (hydroxyl radical)", "bond_dissociation_enthalpy_kj_per_mol": 156}
{"bond": "C-S", "radicals_formed": "O=[S](=O)c1nscc1C#CN(O)c1ncsn1 + [CH]1CNCO1", "bond_dissociation_enthalpy_kj_per_mol": 307}
{"bond": "C-N", "radicals_formed": "O=S(=O)(c1nscc1C#C[N]O)C1CNCO1 + [c]1ncsn1", "bond_dissociation_enthalpy_kj_per_mol": 321}
{"bond": "O-H", "radicals_formed": "[O]N(C#Cc1csnc1S(=O)(=O)C1CNCO1)c1ncsn1 + [H] (hydrogen atom)", "bond_dissociation_enthalpy_kj_per_mol": 324}
{"bond": "C-S", "radicals_formed": "O=[S](=O)C1CNCO1 + ON(C#Cc1[c]nsc1)c1ncsn1", "bond_dissociation_enthalpy_kj_per_mol": 325}
{"bond": "C-N", "radicals_formed": "[C]#Cc1csnc1S(=O)(=O)C1CNCO1 + O[N]c1ncsn1", "bond_dissociation_enthalpy_kj_per_mol": 389}
{"bond": "N-H", "radicals_formed": "O=S(=O)(c1nscc1C#CN(O)c1ncsn1)C1C[N]CO1 + [H] (hydrogen atom)", "bond_dissociation_enthalpy_kj_per_mol": 404}
{"bond": "C-H", "radicals_formed": "O=S(=O)(c1nscc1C#CN(O)c1ncsn1)C1CN[CH]O1 + [H] (hydrogen atom)", "bond_dissociation_enthalpy_kj_per_mol": 404}
{"bond": "C-H", "radicals_formed": "O=S(=O)(c1nscc1C#CN(O)c1ncsn1)C1[CH]NCO1 + [H] (hydrogen atom)", "bond_dissociation_enthalpy_kj_per_mol": 410}
{"bond": "C-H", "radicals_formed": "O=S(=O)([C]1CNCO1)c1nscc1C#CN(O)c1ncsn1 + [H] (hydrogen atom)", "bond_dissociation_enthalpy_kj_per_mol": 411}
{"bond": "C-H", "radicals_formed": "O=S(=O)(c1nscc1C#CN(O)c1n[c]sn1)C1CNCO1 + [H] (hydrogen atom)", "bond_dissociation_enthalpy_kj_per_mol": 474}
{"bond": "C-H", "radicals_formed": "O=S(=O)(c1ns[c]c1C#CN(O)c1ncsn1)C1CNCO1 + [H] (hydrogen atom)", "bond_dissociation_enthalpy_kj_per_mol": 494}
{"bond": "C-C", "radicals_formed": "O=S(=O)(c1[c]csn1)C1CNCO1 + [C]#CN(O)c1ncsn1", "bond_dissociation_enthalpy_kj_per_mol": 544}

## ClC1CCCC(Cc2ccccc2)C1

{"bond": "C-C", "radicals_formed": "ClC1C[CH]CCC1 + [CH2]c1ccccc1 (benzyl radical)", "bond_dissociation_enthalpy_kj_per_mol": 324}
{"bond": "C-Cl", "radicals_formed": "[Cl] (chlorine atom) + [CH]1CCCC(Cc2ccccc2)C1", "bond_dissociation_enthalpy_kj_per_mol": 361}
{"bond": "C-H", "radicals_formed": "ClC1CCCC([CH]c2ccccc2)C1 + [H] (hydrogen atom)", "bond_dissociation_enthalpy_kj_per_mol": 383}
{"bond": "C-H", "radicals_formed": "Cl[C]1CCCC(Cc2ccccc2)C1 + [H] (hydrogen atom)", "bond_dissociation_enthalpy_kj_per_mol": 404}
{"bond": "C-H", "radicals_formed": "ClC1CCC[C](Cc2ccccc2)C1 + [H] (hydrogen atom)", "bond_dissociation_enthalpy_kj_per_mol": 409}
{"bond": "C-H", "radicals_formed": "ClC1[CH]CCC(Cc2ccccc2)C1 + [H] (hydrogen atom)", "bond_dissociation_enthalpy_kj_per_mol": 412}
{"bond": "C-H", "radicals_formed": "ClC1C[CH]CC(Cc2ccccc2)C1 + [H] (hydrogen atom)", "bond_dissociation_enthalpy_kj_per_mol": 414}
{"bond": "C-H", "radicals_formed": "ClC1[CH]C(Cc2ccccc2)CCC1 + [H] (hydrogen atom)", "bond_dissociation_enthalpy_kj_per_mol": 416}
{"bond": "C-H", "radicals_formed": "ClC1CC[CH]C(Cc2ccccc2)C1 + [H] (hydrogen atom)", "bond_dissociation_enthalpy_kj_per_mol": 417}
{"bond": "C-C", "radicals_formed": "[CH2]C1CCCC(Cl)C1 + [c]1ccccc1 (phenyl radical)", "bond_dissociation_enthalpy_kj_per_mol": 433}
{"bond": "C-H", "radicals_formed": "ClC1CCCC(Cc2[c]cccc2)C1 + [H] (hydrogen atom)", "bond_dissociation_enthalpy_kj_per_mol": 470}
{"bond": "C-H", "radicals_formed": "ClC1CCCC(Cc2c[c]ccc2)C1 + [H] (hydrogen atom)", "bond_dissociation_enthalpy_kj_per_mol": 471}
{"bond": "C-H", "radicals_formed": "ClC1CCCC(Cc2cc[c]cc2)C1 + [H] (hydrogen atom)", "bond_dissociation_enthalpy_kj_per_mol": 473}